Bond lengths and angles, computed (gas phase, atoms numbered as in the SMILES, hydrogens last)

Oc1ccccc1OC[C@@H]1CC[C@@H]2O[C@@H]2CC1

bond	length (Å)
O1-C2	1.359
C2:C3	1.382
C3:C4	1.394
C4:C5	1.386
C5:C6	1.397
C6:C7	1.386
C7-O8	1.367
O8-C9	1.421
C9-C10	1.518
C10-C11	1.526
C11-C12	1.522
C12-C13	1.506
C13-O14	1.436
O14-C15	1.435
C15-C16	1.506
C16-C17	1.522
C7:C2	1.402
C17-C10	1.527
C15-C13	1.462

angle	value (degrees)
O1-C2-C3	120.1
O1-C2-C7	119.8
C3-C2-C7	120.1
C2-C3-C4	119.8
C3-C4-C5	120.2
C4-C5-C6	120.3
C5-C6-C7	119.4
C6-C7-O8	125.9
C6-C7-C2	120.2
O8-C7-C2	113.9
C7-O8-C9	117.1
O8-C9-C10	108.9
C9-C10-C11	110.1
C9-C10-C17	108.1

C[C@@H]1CC[C@@H]1P(C)C

bond	length (Å)
C1-C2	1.513
C2-C3	1.542
C3-C4	1.541
C4-C5	1.553
C5-P6	1.842
P6-C7	1.838
P6-C8	1.838
C5-C2	1.560

angle	value (degrees)
C1-C2-C3	118.7
C1-C2-C5	121.5
C3-C2-C5	88.4
C2-C3-C4	88.6
C3-C4-C5	88.6
C4-C5-P6	111.1
C4-C5-C2	87.5
P6-C5-C2	115.5
C5-P6-C7	100.1
C5-P6-C8	97.8
C7-P6-C8	98.4